**Geometry and vibrations of COC(=O)NC(=S)NOc1ccccc1, C9H10N2O3S (computed, isolated molecules, Å, at the energy minimum)**

Harmonic vibrations (cm^-1): 22, 27, 44, 81, 96, 140, 143, 180, 186, 255, 283, 296, 338, 382, 415, 482, 503, 580, 607, 619, 624, 640, 697, 702, 744, 760, 788, 809, 831, 846, 903, 977, 981, 997, 1017, 1044, 1081, 1100, 1143, 1171, 1185, 1190, 1210, 1227, 1241, 1282, 1334, 1350, 1391, 1480, 1493, 1499, 1510, 1525, 1535, 1553, 1646, 1653, 1781, 3073, 3159, 3187, 3191, 3195, 3208, 3215, 3227, 3498, 3624
Zero-point energy: 497.6 kJ/mol
Entropy at 298.15 K (vibrations below 60 cm^-1 counted as 60): 503.3 J/(mol K)
Rotational constants (GHz): 1.232, 0.248, 0.231

25
COC(=O)NC(=S)NOc1ccccc1
H -1.4930 0.6471 -0.4353
C -0.2954 3.0353 1.6626
S -0.5702 -1.3288 2.3164
H -3.2678 4.3747 0.7320
N 0.6810 -0.1089 0.3041
C 2.2147 -4.0718 -2.4283
H 3.2386 -3.7839 -2.2094
C -1.3456 3.9380 1.5893
O 1.9330 -1.6362 -1.4797
C -2.4509 3.6704 0.7858
N 0.5228 -2.3968 0.1707
O 0.7426 1.0339 1.0683
H 1.3801 -0.1594 -0.4288
C -0.3624 1.8616 0.9233
C -1.4521 1.5696 0.1214
H 0.1317 -3.2334 0.5717
H 0.5699 3.2211 2.2817
H -3.3520 2.2699 -0.5643
C -2.4969 2.4890 0.0589
C 0.2591 -1.2410 0.9035
O 1.3758 -3.8132 -1.2933
H -1.2998 4.8527 2.1627
H 1.8580 -3.5187 -3.2922
C 1.3365 -2.5323 -0.9237
H 2.1424 -5.1390 -2.5976